Computed effects of one substituent (gas phase, 298.15 K, from a machine-learned potential, ±2 kJ/mol)

**Bond dissociation enthalpy**

substituent: molecule, product, bond dissociation enthalpy (kJ/mol)
- H: NC(=O)CNc1ccccc1, NC(=O)CNc1[c]cccc1 + [H], 473.2
- isopropyl: CC(C)c1cccc(NCC(N)=O)c1, CC(C)c1cc[c]c(NCC(N)=O)c1 + [H], 474.2
- ethyl: CCc1cccc(NCC(N)=O)c1, CCc1cc[c]c(NCC(N)=O)c1 + [H], 474.3
- tert-butyl: CC(C)(C)c1cccc(NCC(N)=O)c1, CC(C)(C)c1cc[c]c(NCC(N)=O)c1 + [H], 474.4
- formyl: NC(=O)CNc1cccc(C=O)c1, NC(=O)CNc1[c]ccc(C=O)c1 + [H], 474.5
- vinyl: C=Cc1cccc(NCC(N)=O)c1, C=Cc1cc[c]c(NCC(N)=O)c1 + [H], 474.5
- phenyl: NC(=O)CNc1cccc(-c2ccccc2)c1, NC(=O)CNc1[c]ccc(-c2ccccc2)c1 + [H], 474.5
- carboxy: NC(=O)CNc1cccc(C(=O)O)c1, NC(=O)CNc1[c]ccc(C(=O)O)c1 + [H], 474.7
- acetoxy: CC(=O)Oc1cccc(NCC(N)=O)c1, CC(=O)Oc1cc[c]c(NCC(N)=O)c1 + [H], 474.7
- aminomethyl: NCc1cccc(NCC(N)=O)c1, NCc1cc[c]c(NCC(N)=O)c1 + [H], 474.9
- ethynyl: C#Cc1cccc(NCC(N)=O)c1, C#Cc1cc[c]c(NCC(N)=O)c1 + [H], 475.1
- hydroxymethyl: NC(=O)CNc1cccc(CO)c1, NC(=O)CNc1[c]ccc(CO)c1 + [H], 475.5
- methylsulfonyl: CS(=O)(=O)c1cccc(NCC(N)=O)c1, CS(=O)(=O)c1cc[c]c(NCC(N)=O)c1 + [H], 475.5
- trifluoromethyl: NC(=O)CNc1cccc(C(F)(F)F)c1, NC(=O)CNc1[c]ccc(C(F)(F)F)c1 + [H], 475.8
- cyano: N#Cc1cccc(NCC(N)=O)c1, N#Cc1cc[c]c(NCC(N)=O)c1 + [H], 475.9
- cyclopropyl: NC(=O)CNc1cccc(C2CC2)c1, NC(=O)CNc1[c]ccc(C2CC2)c1 + [H], 476.0
- mercapto: NC(=O)CNc1cccc(S)c1, NC(=O)CNc1[c]ccc(S)c1 + [H], 476.4
- nitro: NC(=O)CNc1cccc([N+](=O)[O-])c1, NC(=O)CNc1[c]ccc([N+](=O)[O-])c1 + [H], 476.7
- fluoro: NC(=O)CNc1cccc(F)c1, NC(=O)CNc1[c]ccc(F)c1 + [H], 477.8
- hydroxy: NC(=O)CNc1cccc(O)c1, NC(=O)CNc1[c]ccc(O)c1 + [H], 478.0

- vinyl: C=CCNS(=O)(=O)c1cccc(OC(C)=O)c1, C=C[CH]NS(=O)(=O)c1cccc(OC(C)=O)c1 + [H], 339.8
- formyl: CC(=O)Oc1cccc(S(=O)(=O)NCC=O)c1, CC(=O)Oc1cccc(S(=O)(=O)N[CH]C=O)c1 + [H], 346.0
- ethynyl: C#CCNS(=O)(=O)c1cccc(OC(C)=O)c1, C#C[CH]NS(=O)(=O)c1cccc(OC(C)=O)c1 + [H], 357.3
- cyano: CC(=O)Oc1cccc(S(=O)(=O)NCC#N)c1, CC(=O)Oc1cccc(S(=O)(=O)N[CH]C#N)c1 + [H], 365.1
- carbamoyl: CC(=O)Oc1cccc(S(=O)(=O)NCC(N)=O)c1, CC(=O)Oc1cccc(S(=O)(=O)N[CH]C(N)=O)c1 + [H], 372.2
- nitro: CC(=O)Oc1cccc(S(=O)(=O)NC[N+](=O)[O-])c1, CC(=O)Oc1cccc(S(=O)(=O)N[CH][N+](=O)[O-])c1 + [H], 377.6
- mercapto: CC(=O)Oc1cccc(S(=O)(=O)NCS)c1, CC(=O)Oc1cccc(S(=O)(=O)N[CH]S)c1 + [H], 380.8
- dimethylamino: CC(=O)Oc1cccc(S(=O)(=O)NCN(C)C)c1, CC(=O)Oc1cccc(S(=O)(=O)N[CH]N(C)C)c1 + [H], 381.0
- amino: CC(=O)Oc1cccc(S(=O)(=O)NCN)c1, CC(=O)Oc1cccc(S(=O)(=O)N[CH]N)c1 + [H], 381.9
- methylthio: CSCNS(=O)(=O)c1cccc(OC(C)=O)c1, CS[CH]NS(=O)(=O)c1cccc(OC(C)=O)c1 + [H], 390.3
- cyclopropyl: CC(=O)Oc1cccc(S(=O)(=O)NCC2CC2)c1, CC(=O)Oc1cccc(S(=O)(=O)N[CH]C2CC2)c1 + [H], 394.9
- ethyl: CCCNS(=O)(=O)c1cccc(OC(C)=O)c1, CC[CH]NS(=O)(=O)c1cccc(OC(C)=O)c1 + [H], 396.5
- methyl: CCNS(=O)(=O)c1cccc(OC(C)=O)c1, C[CH]NS(=O)(=O)c1cccc(OC(C)=O)c1 + [H], 396.7
- hydroxy: CC(=O)Oc1cccc(S(=O)(=O)NCO)c1, CC(=O)Oc1cccc(S(=O)(=O)N[CH]O)c1 + [H], 397.7
- isopropyl: CC(=O)Oc1cccc(S(=O)(=O)NCC(C)C)c1, CC(=O)Oc1cccc(S(=O)(=O)N[CH]C(C)C)c1 + [H], 398.3
- aminomethyl: CC(=O)Oc1cccc(S(=O)(=O)NCCN)c1, CC(=O)Oc1cccc(S(=O)(=O)N[CH]CN)c1 + [H], 400.2
- chloro: CC(=O)Oc1cccc(S(=O)(=O)NCCl)c1, CC(=O)Oc1cccc(S(=O)(=O)N[CH]Cl)c1 + [H], 401.1
- H: CNS(=O)(=O)c1cccc(OC(C)=O)c1, [CH2]NS(=O)(=O)c1cccc(OC(C)=O)c1 + [H], 403.2
- hydroxymethyl: CC(=O)Oc1cccc(S(=O)(=O)NCCO)c1, CC(=O)Oc1cccc(S(=O)(=O)N[CH]CO)c1 + [H], 404.5
- fluoro: CC(=O)Oc1cccc(S(=O)(=O)NCF)c1, CC(=O)Oc1cccc(S(=O)(=O)N[CH]F)c1 + [H], 418.3

**Deprotonation enthalpy**

substituent: molecule, product, deprotonation enthalpy (kJ/mol)
- nitro: O=C(CBr)NC[N+](=O)[O-], O=C(CBr)N[CH-][N+](=O)[O-], 1433.1
- formyl: O=CCNC(=O)CBr, O=C[CH-]NC(=O)CBr, 1450.7
- acetyl: CC(=O)CNC(=O)CBr, CC(=O)[CH-]NC(=O)CBr, 1462.7
- carboxy: O=C(O)CNC(=O)CBr, O=C(O)[CH-]NC(=O)CBr, 1476.7
- methylsulfonyl: CS(=O)(=O)CNC(=O)CBr, CS(=O)(=O)[CH-]NC(=O)CBr, 1485.1
- cyano: N#CCNC(=O)CBr, N#C[CH-]NC(=O)CBr, 1486.2
- methoxycarbonyl: COC(=O)CNC(=O)CBr, COC(=O)[CH-]NC(=O)CBr, 1490.2
- carbamoyl: NC(=O)CNC(=O)CBr, NC(=O)[CH-]NC(=O)CBr, 1502.7